Relaxed molecules: calculated positions (Å); atoms in the order of the SMILES, hydrogens last

# C=CC/N=C(/Cc1ccc(C#N)cc1)OC

Positions:
C1 -3.336 -2.862 1.213
C2 -2.605 -2.484 2.258
C3 -1.723 -1.274 2.307
N4 -1.731 -0.542 1.052
C5 -0.951 0.453 0.958
C6 -0.858 1.211 -0.338
C7 0.371 0.834 -1.136
C8 1.144 1.812 -1.760
C9 2.257 1.467 -2.513
C10 2.609 0.124 -2.646
C11 3.760 -0.243 -3.417
N12 4.692 -0.540 -4.039
C13 1.839 -0.865 -2.028
C14 0.730 -0.507 -1.279
O15 -0.145 0.801 1.997
C16 0.653 1.976 1.902
H17 -3.947 -3.752 1.259
H18 -3.335 -2.283 0.301
H19 -2.622 -3.077 3.167
H20 -0.703 -1.580 2.564
H21 -2.044 -0.621 3.125
H22 -0.870 2.287 -0.169
H23 -1.752 0.950 -0.900
H24 0.873 2.855 -1.656
H25 2.855 2.227 -2.994
H26 2.117 -1.903 -2.138
H27 0.129 -1.270 -0.799
H28 1.331 1.931 1.051
H29 1.231 2.010 2.819
H30 0.032 2.868 1.839

Double bonds: C1=C2, N4=C5
Triple bond: C11#N12
Aromatic bonds: C7:C8, C7:C14, C8:C9, C9:C10, C10:C13, C13:C14

N4=C5 Z: C3 and O15 on the same side

# OCC[C@H]1O[C@@H]1S

Positions:
O1 1.819 -1.131 1.002
C2 1.599 -0.637 -0.303
C3 0.183 -0.902 -0.794
C4 -0.880 -0.109 -0.084
O5 -0.640 0.228 1.306
C6 -0.716 1.277 0.342
S7 -2.041 2.454 0.458
H8 1.160 -0.714 1.566
H9 2.302 -1.157 -0.950
H10 1.836 0.430 -0.364
H11 -0.027 -1.965 -0.667
H12 0.113 -0.682 -1.862
H13 -1.901 -0.431 -0.263
H14 0.222 1.787 0.155
H15 -3.028 1.552 0.455

# COC(=O)N[C@H](Cl)C(=O)O

Positions:
C1 3.171 -0.775 -0.348
O2 2.026 0.084 -0.421
C3 0.886 -0.501 -0.032
O4 0.777 -1.640 0.345
N5 -0.145 0.397 -0.098
C6 -1.465 -0.044 0.073
Cl7 -2.176 -0.791 -1.429
C8 -2.357 1.139 0.387
O9 -2.090 2.271 0.088
O10 -3.471 0.760 1.020
H11 3.325 -1.112 0.673
H12 3.037 -1.637 -0.996
H13 4.006 -0.170 -0.682
H14 0.002 1.287 -0.544
H15 -1.519 -0.822 0.825
H16 -4.010 1.552 1.141

Double bonds: C3=O4, C8=O9

C6 [C@H]: H15, Cl7, C8 anticlockwise seen from N5

# CCCO[SiH2]S

Positions:
C1 -1.300 -0.856 -1.394
C2 -0.538 0.446 -1.589
C3 0.545 0.640 -0.550
O4 -0.055 0.737 0.741
Si5 0.779 0.563 2.127
S6 1.708 -1.341 2.318
H7 -1.779 -0.876 -0.417
H8 -0.626 -1.712 -1.457
H9 -2.071 -0.979 -2.153
H10 -1.221 1.295 -1.542
H11 -0.065 0.465 -2.573
H12 1.238 -0.207 -0.571
H13 1.111 1.552 -0.747
H14 1.919 1.498 2.203
H15 -0.198 0.787 3.196
H16 0.553 -2.013 2.406

# CS/C=C/C=C/C=C\Oc1ccccc1

Positions:
C1 5.545 3.621 2.600
S2 4.273 2.508 3.223
C3 3.855 1.679 1.749
C4 2.636 1.159 1.519
C5 2.316 0.385 0.345
C6 1.095 -0.140 0.109
C7 0.772 -0.894 -1.079
C8 -0.424 -1.446 -1.322
O9 -1.422 -1.400 -0.389
C10 -2.716 -1.472 -0.839
C11 -3.104 -1.020 -2.094
C12 -4.446 -1.106 -2.460
C13 -5.387 -1.625 -1.582
C14 -4.984 -2.059 -0.321
C15 -3.651 -1.988 0.054
H16 5.941 4.158 3.458
H17 6.351 3.057 2.135
H18 5.127 4.332 1.892
H19 4.659 1.540 1.033
H20 1.845 1.321 2.243
H21 3.109 0.232 -0.381
H22 0.306 0.005 0.836
H23 1.539 -1.037 -1.829
H24 -0.650 -2.002 -2.222
H25 -2.379 -0.585 -2.767
H26 -4.751 -0.752 -3.435
H27 -6.426 -1.685 -1.872
H28 -5.710 -2.460 0.371
H29 -3.316 -2.323 1.025

Double bonds: C3=C4, C5=C6, C7=C8
Aromatic bonds: C10:C11, C10:C15, C11:C12, C12:C13, C13:C14, C14:C15

C3=C4 E: S2 and C5 on opposite sides
C5=C6 E: C4 and C7 on opposite sides
C7=C8 Z: C6 and O9 on the same side

# O=[N+]([O-])[C@H]1CC[C@H]1CO

Positions:
O1 0.635 -1.054 -1.990
N2 0.961 0.101 -1.732
O3 1.898 0.682 -2.252
C4 0.194 0.839 -0.687
C5 -1.310 0.591 -0.557
C6 -1.127 0.646 0.979
C7 0.389 0.390 0.785
C8 0.812 -1.052 1.027
O9 -0.119 -2.017 0.582
H10 0.459 1.880 -0.834
H11 -1.570 -0.411 -0.883
H12 -1.960 1.321 -1.030
H13 -1.662 -0.107 1.549
H14 -1.325 1.635 1.386
H15 1.067 1.038 1.340
H16 0.901 -1.192 2.104
H17 1.800 -1.229 0.589
H18 -0.042 -2.062 -0.375

Double bond: O1=N2

# CS(=O)(=O)CSSCc1ccc(C#N)cc1

Positions:
C1 -2.092 0.939 -1.834
S2 -1.751 -0.682 -2.442
O3 -2.656 -0.970 -3.515
O4 -1.670 -1.571 -1.318
C5 -0.127 -0.532 -3.170
S6 1.174 0.053 -2.062
S7 2.005 -1.633 -1.308
C8 1.065 -1.990 0.219
C9 0.933 -0.805 1.125
C10 2.059 -0.209 1.696
C11 1.931 0.897 2.520
C12 0.662 1.421 2.782
C13 0.524 2.572 3.626
N14 0.410 3.505 4.304
C15 -0.469 0.831 2.220
C16 -0.328 -0.278 1.394
H17 -2.094 1.639 -2.664
H18 -1.352 1.204 -1.083
H19 -3.084 0.879 -1.391
H20 -0.212 0.169 -4.001
H21 0.111 -1.525 -3.552
H22 0.095 -2.391 -0.052
H23 1.667 -2.776 0.681
H24 3.042 -0.606 1.481
H25 2.802 1.359 2.962
H26 -1.446 1.240 2.432
H27 -1.198 -0.738 0.947

Double bonds: S2=O3, S2=O4
Triple bond: C13#N14
Aromatic bonds: C9:C10, C9:C16, C10:C11, C11:C12, C12:C15, C15:C16

# CC#CC[C@H](Br)C(=O)O

Positions:
C1 -0.580 2.564 1.755
C2 -0.433 1.690 0.595
C3 -0.334 0.973 -0.369
C4 -0.170 0.059 -1.500
C5 0.748 -1.086 -1.106
Br6 1.120 -2.211 -2.654
C7 0.115 -1.987 -0.069
O8 -1.063 -2.182 0.039
O9 1.045 -2.554 0.719
H10 -1.570 3.014 1.770
H11 0.159 3.362 1.735
H12 -0.450 2.000 2.676
H13 -1.133 -0.350 -1.801
H14 0.261 0.581 -2.353
H15 1.715 -0.737 -0.760
H16 0.571 -3.136 1.326

Double bond: C7=O8
Triple bond: C2#C3

C5 [C@H]: H15, Br6, C7 anticlockwise seen from C4